Calculated conformers (isolated molecules, atoms numbered as in the SMILES, hydrogens last, ±0.1 kcal/mol):

C#CC[C@H]1C[C@H]1/C=C\CC(=O)O:

{"conformer": "1", "shape": "C2-C3-C4-C5 -156°; C5-C6-C7-C8 163°; C7-C8-C9-C10 -146°; C8-C9-C10-O11 -11°; C9-C10-O12-H24 177°", "energy_above_the_lowest_kcal_per_mol": 0.00}
{"conformer": "2", "shape": "C2-C3-C4-C5 -154°; C5-C6-C7-C8 166°; C7-C8-C9-C10 -137°; C8-C9-C10-O11 148°; C9-C10-O12-H24 -178°", "energy_above_the_lowest_kcal_per_mol": 0.40}
{"conformer": "3", "shape": "C2-C3-C4-C5 -155°; C5-C6-C7-C8 168°; C7-C8-C9-C10 143°; C8-C9-C10-O11 15°; C9-C10-O12-H24 -178°", "energy_above_the_lowest_kcal_per_mol": 0.63}
{"conformer": "4", "shape": "C2-C3-C4-C5 -155°; C5-C6-C7-C8 -47°; C7-C8-C9-C10 105°; C8-C9-C10-O11 -20°; C9-C10-O12-H24 178°", "energy_above_the_lowest_kcal_per_mol": 0.66}
{"conformer": "5", "shape": "C2-C3-C4-C5 85°; C5-C6-C7-C8 148°; C7-C8-C9-C10 -127°; C8-C9-C10-O11 -4°; C9-C10-O12-H24 179°", "energy_above_the_lowest_kcal_per_mol": 1.28}

N#CCOP(=O)(O)O:

{"conformer": "1", "shape": "C2-C3-O4-P5 66°; C3-O4-P5-O6 36°; O4-P5-O7-H11 -100°; O4-P5-O8-H12 75°", "energy_above_the_lowest_kcal_per_mol": 0.00}
{"conformer": "2", "shape": "C2-C3-O4-P5 69°; C3-O4-P5-O6 31°; O4-P5-O7-H11 178°; O4-P5-O8-H12 97°", "energy_above_the_lowest_kcal_per_mol": 0.29}
{"conformer": "3", "shape": "C2-C3-O4-P5 169°; C3-O4-P5-O6 -46°; O4-P5-O7-H11 -157°; O4-P5-O8-H12 95°", "energy_above_the_lowest_kcal_per_mol": 0.49}
{"conformer": "4", "shape": "C2-C3-O4-P5 66°; C3-O4-P5-O6 34°; O4-P5-O7-H11 80°; O4-P5-O8-H12 76°", "energy_above_the_lowest_kcal_per_mol": 0.62}
{"conformer": "5", "shape": "C2-C3-O4-P5 92°; C3-O4-P5-O6 46°; O4-P5-O7-H11 -44°; O4-P5-O8-H12 -96°", "energy_above_the_lowest_kcal_per_mol": 1.06}

12
N#CCOP(=O)(O)O conformer 1, 0.00 kcal/mol
N 1.7424 2.2104 -0.1418
C 1.4856 1.1829 -0.6049
C 1.0664 -0.1387 -1.1015
O 0.4553 -0.8849 -0.0599
P -0.9315 -0.3262 0.5139
O -1.7501 0.2705 -0.5301
O -1.4916 -1.5706 1.2800
O -0.5529 0.5696 1.7447
H 0.3755 0.0023 -1.9312
H 1.9361 -0.7005 -1.4268
H -2.1542 -2.0372 0.7644
H -0.1810 1.4224 1.4933

12
N#CCOP(=O)(O)O conformer 2, 0.29 kcal/mol
N -2.2861 1.6569 -0.6094
C -1.9073 0.7573 0.0092
C -1.3582 -0.3778 0.7681
O -0.2917 -0.9930 0.0591
P 1.0531 -0.1621 -0.0885
O 1.3144 0.7389 1.0229
O 2.0145 -1.3689 -0.3571
O 0.9942 0.5463 -1.4987
H -1.0171 -0.0199 1.7382
H -2.1247 -1.1351 0.8965
H 2.9235 -1.0981 -0.5103
H 0.6854 1.4554 -1.4300

12
N#CCOP(=O)(O)O conformer 3, 0.49 kcal/mol
N 2.5294 -2.7610 -0.0888
C 1.6044 -2.0925 0.0875
C 0.4093 -1.2855 0.3362
O 0.6373 0.0242 -0.1774
P -0.6124 0.9881 -0.2632
O -1.8185 0.4020 -0.8272
O -0.7288 1.4937 1.2254
O -0.0091 2.2273 -1.0144
H -0.4481 -1.7410 -0.1584
H 0.2257 -1.2414 1.4095
H -1.6173 1.7968 1.4317
H -0.1719 2.1891 -1.9609

12
N#CCOP(=O)(O)O conformer 4, 0.62 kcal/mol
N -0.6023 -0.2190 -2.7016
C -0.0740 -0.7449 -1.8183
C 0.5678 -1.3206 -0.6241
O 0.8952 -0.2965 0.3034
P -0.3259 0.4813 0.9875
O -1.4712 -0.3767 1.2177
O -0.5531 1.7615 0.0914
O 0.3434 1.1039 2.2541
H 1.4980 -1.8035 -0.9058
H -0.1113 -2.0423 -0.1733
H -1.0590 1.5847 -0.7091
H 0.8924 1.8721 2.0781